Enthalpies of isomers (calculated, isolated molecules, 298.15 K)

C12H15N3O3S (±0.3 kcal/mol)

{"isomer": "N#Cc1ccc(O[C@H]2CCN[C@@H](S(N)(=O)=O)C2)cc1", "enthalpy_above_the_lowest_of_these_kcal_per_mol": 0.0}
{"isomer": "N#Cc1ccc(O[C@H]2CCN[C@H](S(N)(=O)=O)C2)cc1", "enthalpy_above_the_lowest_of_these_kcal_per_mol": 0.2}

C11H12BrF3N2O2S (±0.9 kcal/mol)

{"isomer": "NC[C@H]1c2c(Br)ccc(C(F)(F)F)c2C[C@@H]1S(N)(=O)=O", "enthalpy_above_the_lowest_of_these_kcal_per_mol": 0.0}
{"isomer": "CS[C@H](O)[C@@H](N)c1c(C(N)=O)ccc(Br)c1C(F)(F)F", "enthalpy_above_the_lowest_of_these_kcal_per_mol": 6.4}

C11H22N5OP (±0.3 kcal/mol)

{"isomer": "CN[C@H]1CN([C@@H](C)c2nnco2)CN[C@H]1P(C)C", "enthalpy_above_the_lowest_of_these_kcal_per_mol": 0.0}
{"isomer": "CN[C@H]1CN([C@@H](C)c2nnco2)CN[C@@H]1P(C)C", "enthalpy_above_the_lowest_of_these_kcal_per_mol": 0.7}
{"isomer": "CN[C@H]1CN([C@H](C)c2nnco2)CN[C@@H]1P(C)C", "enthalpy_above_the_lowest_of_these_kcal_per_mol": 1.5}
{"isomer": "CN[C@H]1CN([C@H](C)c2nnco2)CN[C@H]1P(C)C", "enthalpy_above_the_lowest_of_these_kcal_per_mol": 4.5}

C20H28N2OS (±0.3 kcal/mol)

{"isomer": "CC[C@H]1CCCN(C(=O)N[C@H]2C[C@@H](/C=C/c3ccccc3)CS2)C1", "enthalpy_above_the_lowest_of_these_kcal_per_mol": 0.0}
{"isomer": "CC[C@H]1CCCN(C(=O)N[C@H]2C[C@H](/C=C/c3ccccc3)CS2)C1", "enthalpy_above_the_lowest_of_these_kcal_per_mol": 2.1}
{"isomer": "CC[C@H]1CCCN(C(=O)N[C@@H]2C[C@H](/C=C/c3ccccc3)CS2)C1", "enthalpy_above_the_lowest_of_these_kcal_per_mol": 2.3}
{"isomer": "CC[C@H]1CCCN(C(=O)N[C@H]2C[C@@H](/C=C\\c3ccccc3)CS2)C1", "enthalpy_above_the_lowest_of_these_kcal_per_mol": 5.1}